Electron affinities of radicals, computed (isolated molecules, 298.15 K, machine-learned potential, ±2 kJ/mol):

radical	anion	electron affinity (kJ/mol)
COC1CCC[C](C(=O)O)O1	COC1CCC[C-](C(=O)O)O1	139.0
COC1CCCC(C([O])=O)O1	COC1CCCC(C(=O)[O-])O1	338.4
[CH2]C(=O)C1CCCC(OC)O1	[CH2-]C(=O)C1CCCC(OC)O1	189.9